Electron affinities of radicals, computed (isolated molecules, 298.15 K, ±2 kJ/mol)

radical	anion	electron affinity (kJ/mol)
CN(C)c1cc(C[NH])ccn1	CN(C)c1cc(C[NH-])ccn1	115
COC(=O)[C]1CCC=CC1C	COC(=O)[C-]1CCC=CC1C	146
[CH2]C(=O)NC(C)(C)CC(C)C	[CH2-]C(=O)NC(C)(C)CC(C)C	152
CC(C)N1CCC(C=O)[CH]C1=O	CC(C)N1CCC(C=O)[CH-]C1=O	184
CC(C)N1CC[C](C=O)CC1=O	CC(C)N1CC[C-](C=O)CC1=O	188
[CH2]C(=O)CC(=O)c1cccc(C)c1	[CH2-]C(=O)CC(=O)c1cccc(C)c1	221
[CH2]S(=O)(=O)C(C)(C)CC=O	[CH2-]S(=O)(=O)C(C)(C)CC=O	246
CC(=O)[N]C(C)(C)CC(C)C	CC(=O)[N-]C(C)(C)CC(C)C	263
CC(C)([CH]C=O)S(C)(=O)=O	CC(C)([CH-]C=O)S(C)(=O)=O	263
CC(=O)[CH]C(=O)c1cccc(C)c1	CC(=O)[CH-]C(=O)c1cccc(C)c1	284